Electron affinities of radicals, computed (isolated molecules, 298.15 K, machine-learned potential, ±2 kJ/mol)

| radical | anion | electron affinity (kJ/mol) |
| --- | --- | --- |
| N[C](S)C(=O)NCC1CC1 | N[C-](S)C(=O)NCC1CC1 | 122 |
| CC(=O)NCCc1cccc(C[NH])c1 | CC(=O)NCCc1cccc(C[NH-])c1 | 146 |
| [CH2]C(=O)NCCc1cccc(CN)c1 | [CH2-]C(=O)NCCc1cccc(CN)c1 | 176 |
| C=CC1=CC=C(Br)[N]1 | C=Cc1ccc(Br)[n-]1 | 238 |
| NC([S])C(=O)NCC1CC1 | NC([S-])C(=O)NCC1CC1 | 263 |
| C=Cc1cc([O])on1 | C=Cc1cc([O-])on1 | 268 |
| CC(=O)[N]CCc1cccc(CN)c1 | CC(=O)[N-]CCc1cccc(CN)c1 | 274 |
| NC(S)C(=O)[N]CC1CC1 | NC(S)C(=O)[N-]CC1CC1 | 305 |